Computed conformers of CC(=O)COC(=O)[C@H](N)C(C)=O (isolated molecules, atoms numbered as in the SMILES, hydrogens last, machine-learned potential, ±0.4 kJ/mol):

{"conformer": "1", "shape": "C1-C2-C4-O5 -169°; C2-C4-O5-C6 72°; C4-O5-C6-O7 4°; O5-C6-C8-N9 -154°; C6-C8-N9-H19 -22°; hydrogen bond N9-H···O7 2.23 Å; hydrogen bond N9-H···O12 2.16 Å", "relative_energy_kj_per_mol": 0.0}
{"conformer": "2", "shape": "C1-C2-C4-O5 172°; C2-C4-O5-C6 -72°; C4-O5-C6-O7 -6°; O5-C6-C8-N9 174°; C6-C8-N9-H19 33°", "relative_energy_kj_per_mol": 5.5}
{"conformer": "3", "shape": "C1-C2-C4-O5 -174°; C2-C4-O5-C6 73°; C4-O5-C6-O7 3°; O5-C6-C8-N9 170°; C6-C8-N9-H19 143°", "relative_energy_kj_per_mol": 7.1}
{"conformer": "4", "shape": "C1-C2-C4-O5 173°; C2-C4-O5-C6 -72°; C4-O5-C6-O7 -7°; O5-C6-C8-N9 -176°; C6-C8-N9-H19 15°; hydrogen bond N9-H···O12 2.14 Å", "relative_energy_kj_per_mol": 8.0}
{"conformer": "5", "shape": "C1-C2-C4-O5 173°; C2-C4-O5-C6 -72°; C4-O5-C6-O7 -11°; O5-C6-C8-N9 -78°; C6-C8-N9-H19 -90°", "relative_energy_kj_per_mol": 11.2}